Computed acidities (isolated molecules, 298.15 K, ±1.8 kJ/mol)

O=C1CCC1CO:

{"ion_formed": "O=C1[CH-]CC1CO", "atom": "C", "deprotonation_enthalpy_kj_per_mol": 1490}
{"ion_formed": "O=C1CC[C-]1CO", "atom": "C", "deprotonation_enthalpy_kj_per_mol": 1500}
{"ion_formed": "O=C1CCC1C[O-]", "atom": "O", "deprotonation_enthalpy_kj_per_mol": 1531}

O=C1CCC1Cc1ccccc1:

{"ion_formed": "O=C1CC[C-]1Cc1ccccc1", "atom": "C", "deprotonation_enthalpy_kj_per_mol": 1509}
{"ion_formed": "O=C1[CH-]CC1Cc1ccccc1", "atom": "C", "deprotonation_enthalpy_kj_per_mol": 1510}

O=C1CCC1Cl:

{"ion_formed": "O=C1CC[C-]1Cl", "atom": "C", "deprotonation_enthalpy_kj_per_mol": 1481}
{"ion_formed": "O=C1[CH-]CC1Cl", "atom": "C", "deprotonation_enthalpy_kj_per_mol": 1483}